**Tautomers, computed (isolated molecules, 298.15 K, ±0.013 to 0.03 eV)**

tautomer A: tautomer B, ΔH (A to B) (eV), ΔG (A to B) (eV)
- S=c1[nH]nco1: Sc1nnco1, 0.219, 0.201
- C=C(O)ON1CCC(C(=O)OC)CC1: COC(=O)C1CCN(OC(C)=O)CC1, -0.969, -1.006
- C=C(O)ON1CCC(=C(O)OC)CC1: COC(=O)C1CCN(OC(C)=O)CC1, -2.237, -2.243
- COC(O)=C1CCN(OC(C)=O)CC1: COC(=O)C1CCN(OC(C)=O)CC1, -1.192, -1.170
- CS(=O)(=O)CNC(=O)OC=C(O)O: CS(=O)(=O)CNC(=O)OCC(=O)O, -1.213, -1.223
- CS(=O)(=O)CN=C(O)OC=C(O)O: CS(=O)(=O)CNC(=O)OCC(=O)O, -1.903, -1.890
- CS(=O)(=O)CN=C(O)OCC(=O)O: CS(=O)(=O)CNC(=O)OCC(=O)O, -0.715, -0.757
- NC(O)=C1CCCC1C1CC1: NC(=O)C1CCCC1C1CC1, -0.926, -0.964
- N=C(O)C1CCCC1C1CC1: NC(=O)C1CCCC1C1CC1, -0.541, -0.573
- CNS(=O)(=O)C=CO: CNS(=O)(=O)CC=O, -0.074, -0.114
- C#CC(CCO)C(O)=NCC=C: C#CC(CCO)C(=O)NCC=C, -0.715, -0.705
- C#CC(CCO)=C(O)NCC=C: C#CC(CCO)C(=O)NCC=C, -0.759, -0.756
- NC(Cc1ccccc1)=C(O)NCO: NC(Cc1ccccc1)C(=O)NCO, -1.097, -1.068
- N=C(Cc1ccccc1)C(O)NCO: NC(Cc1ccccc1)C(=O)NCO, -1.005, -0.999
- NC(=Cc1ccccc1)C(O)NCO: NC(Cc1ccccc1)C(=O)NCO, -0.984, -0.986
- NC(Cc1ccccc1)C(O)=NCO: NC(Cc1ccccc1)C(=O)NCO, -0.652, -0.663
- CCCC#CC=CO: CCCC#CCC=O, -0.057, -0.079
- COC(O)C(=O)c1ccccc1: COC(=O)C(O)c1ccccc1, -0.518, -0.526
- COC(O)=C(O)c1ccccc1: COC(=O)C(O)c1ccccc1, -1.080, -1.071
- N=C(O)[SiH2]OCc1ccc(N)cc1: NC(=O)[SiH2]OCc1ccc(N)cc1, -0.469, -0.473
- COC(=CO)CC(F)F: COC(C=O)CC(F)F, -0.231, -0.258
- CC(=CO)N=[N+]=[N-]: CC(C=O)N=[N+]=[N-], -0.077, -0.105